Bond dissociation enthalpies of NCc1cc2cccc(Cl)c2[nH]1, computed (isolated molecules, 298.15 K, ±2 kJ/mol):

| bond | radicals formed | bond dissociation enthalpy (kJ/mol) |
| --- | --- | --- |
| C-H | NCc1[c]c2cccc(Cl)c2[nH]1 + [H] (hydrogen atom) | 501.7 |
| C-H | NCc1cc2cc[c]c(Cl)c2[nH]1 + [H] (hydrogen atom) | 479.7 |
| C-H | NCc1cc2[c]ccc(Cl)c2[nH]1 + [H] (hydrogen atom) | 475.0 |
| C-H | NCc1cc2c[c]cc(Cl)c2[nH]1 + [H] (hydrogen atom) | 473.2 |
| C-C | [CH2]N + Clc1cccc2c[c][nH]c12 | 439.5 |
| N-H | [NH]Cc1cc2cccc(Cl)c2[nH]1 + [H] (hydrogen atom) | 421.3 |
| C-Cl | NCc1cc2ccc[c]c2[nH]1 + [Cl] (chlorine atom) | 413.2 |
| N-H | NCC1=Cc2cccc(Cl)c2[N]1 + [H] (hydrogen atom) | 396.5 |
| C-H | N[CH]c1cc2cccc(Cl)c2[nH]1 + [H] (hydrogen atom) | 340.7 |
| C-N | [NH2] (amino radical) + [CH2]c1cc2cccc(Cl)c2[nH]1 | 301.3 |